**Geometry (computed, gas phase, Å, at the energy minimum)**

COC(=O)[C@H]1C[C@H]2[C@H](CCC[C@@H]2C(=O)Nc2c[nH]cn2)O1, C14H19N3O4:

40
C14H19N3O4
O -4.1855 -0.0873 0.8943
C 3.8418 -0.8574 0.5537
H 6.4327 -2.6806 0.7408
C 4.3009 -0.4775 1.7857
C 5.6101 -1.9979 0.8577
C -3.4636 0.8702 1.4928
H 1.7622 1.3429 -2.3489
C -2.1631 1.1380 0.7651
H -1.1806 -0.8877 -3.0332
H -6.0361 0.4762 1.6461
C -5.4090 -0.4075 1.5652
C -1.4462 0.0934 -2.6297
H -0.1265 -1.2852 -0.3002
C -0.3162 1.0759 -2.9041
H -1.8376 2.1342 1.0588
O 1.9387 1.0287 1.3672
H -2.3678 0.4046 -3.1219
C 0.9274 0.6797 -2.1175
C -1.1122 0.0581 1.1153
O -2.3250 1.1154 -0.6449
C -1.7209 -0.0756 -1.1514
H 6.0468 -1.2071 2.7604
H 0.2919 1.7309 -0.3704
H -2.4074 -0.9160 -0.9960
N 5.4457 -1.2300 1.9585
O -3.7869 1.4153 2.5169
N 4.6531 -1.7991 -0.0204
C 1.8186 0.4748 0.2847
H -0.0968 1.1005 -3.9717
H 3.9312 0.2242 2.5051
H -1.5995 -0.8289 1.5197
N 2.7204 -0.4422 -0.1577
H -5.8876 -1.1630 0.9530
H 1.2206 -0.3314 -2.4241
C 0.6271 0.7218 -0.6203
C -0.5006 -0.2600 -0.2503
H -0.6232 2.0816 -2.6117
H -0.3841 0.4205 1.8357
H -5.2051 -0.7903 2.5619
H 2.6123 -0.8619 -1.0641

Rotational constants (GHz): 0.599, 0.147, 0.129

COC(=O)[C@H]1C[C@H]2[C@@H](CCC[C@H]2C(=O)Nc2c[nH]cn2)O1, C14H19N3O4:

40
C14H19N3O4
C 0.9815 -0.6446 -2.6958
H -1.3206 -1.4063 1.1826
H 1.9648 1.2189 -2.2644
O -3.5778 -3.0574 -0.2371
H 0.9560 0.9472 2.5687
N 0.8090 1.6637 1.8798
H -2.0862 -5.1247 0.3032
C -0.0448 4.2866 3.9292
C 0.9705 1.3838 0.5576
N -0.1425 4.9574 2.7589
C 1.3363 -0.0574 0.2569
H -0.9704 -5.5135 -1.0382
C 0.1647 -0.8314 -0.3454
H 1.6248 -0.5345 1.1974
C -2.1028 -1.2744 -0.8764
H 3.3397 0.4699 -0.3807
H -0.3945 5.9214 2.6472
H 0.1713 4.3467 0.7014
H 2.8823 -1.2008 -0.6637
H 3.0582 -0.0507 -2.7954
H 0.4750 -1.8785 -0.4192
C 2.1828 0.1551 -2.1785
H -0.3964 0.6875 -1.7565
H -1.4858 0.2396 0.5586
C -0.1653 -0.3834 -1.7556
O -1.3442 -1.1231 -2.0696
C -2.5048 -2.7212 -0.6713
O -1.5165 -3.5760 -0.9603
H -3.0304 -0.7068 -0.9416
H 0.7307 -0.3441 -3.7130
C -1.8492 -4.9518 -0.7436
N 0.3067 3.0344 3.7429
H -0.2372 4.7457 4.8824
H 1.1978 -1.7161 -2.7057
O 0.8092 2.2355 -0.3036
C -1.2147 -0.7836 0.2954
C 0.1670 4.0808 1.7386
C 0.4381 2.9060 2.3865
C 2.5233 -0.1694 -0.7202
H -2.7056 -5.2307 -1.3515

Rotational constants (GHz): 0.529, 0.164, 0.140

COC(=O)[C@H]1C[C@H]2[C@@H](CCC[C@@H]2C(=O)Nc2c[nH]cn2)O1, C14H19N3O4:

40
C14H19N3O4
O -2.9980 0.9004 1.1445
H -3.2353 -0.3735 -1.2378
H -0.7929 -0.7275 -2.3684
H 0.1647 1.8262 -1.0093
H 3.6370 -1.9503 -0.6259
H 0.0634 0.0430 2.0044
C 4.1259 -1.0915 -1.0385
C -2.2893 1.1339 -0.0687
H -2.5528 0.6342 -3.4245
O 1.3482 -1.1481 -0.4760
N 5.4716 -1.0412 -1.3421
C 5.7413 0.1872 -1.8391
C 1.2830 -0.0028 -0.8909
H 2.2866 1.6251 -1.6462
H -2.1993 1.2905 3.0060
H -2.9238 -2.6131 4.4638
H -0.0769 0.6517 -3.1897
C -1.8938 -2.2672 4.4480
H -1.3014 -2.9425 3.8357
C -2.0625 0.6053 2.1703
H -3.9662 1.2234 -1.4201
O -2.7483 -1.7165 2.0285
N 4.6659 0.9411 -1.8803
C 3.6649 0.1494 -1.3856
C -3.0196 0.6942 -1.3110
H 6.1283 -1.7882 -1.2179
C -0.6551 0.7178 1.5446
H -2.0783 2.2119 -0.1480
H -1.4928 -2.2075 5.4530
H 6.7252 0.4850 -2.1549
N 2.3806 0.6811 -1.3144
H -0.2886 1.7420 1.6378
C -0.0275 0.7469 -1.0196
H -1.9893 2.0734 -2.6015
O -1.8257 -0.9360 3.9253
C -2.2831 -0.8122 2.6671
C -0.9838 0.3867 0.0988
C -0.7089 0.3620 -2.3484
H -1.1962 -0.6835 0.0310
C -2.0974 0.9895 -2.5001

Rotational constants (GHz): 0.485, 0.160, 0.130

CCO[C@H]1[C@H](COCO)[C@H](CCO)C[C@@]1(N)Cl, C11H22ClNO4:

39
C11H22ClNO4
H 1.5321 4.8878 2.0492
H 2.5811 -1.9121 -0.6052
O -2.2449 -0.2175 -1.4904
C -1.5101 0.3707 -0.4272
H -1.7254 1.4407 -0.3562
H -3.8231 -0.3144 -0.1858
H 0.1916 4.6376 0.9222
H 1.8584 4.5828 0.3370
C 0.4751 -1.2768 -0.8123
C 1.2061 4.3328 1.1709
N 2.6207 -0.5031 1.4736
H 0.8942 -2.7231 0.7455
H 0.2094 0.6870 -1.6269
C 0.8335 0.7855 0.3911
H 0.6136 2.5775 2.2847
C 1.9896 -1.0228 -0.8217
H -4.0265 -2.0330 -1.6075
Cl 3.4723 1.2460 -0.4145
H 2.2845 -0.6429 -1.7973
H -0.4222 -3.8921 -0.9917
H -1.8012 -0.0999 0.5199
C -0.0391 0.1695 -0.6955
O -4.2568 -1.1841 -2.0005
H 0.4610 0.4921 1.3826
O 0.8113 2.1766 0.2750
H -1.9747 -2.0193 -1.1878
H 0.1787 -1.6969 -1.7757
H 2.2827 2.5463 1.6789
H 2.7243 0.2024 2.1913
H -4.0554 0.7622 -1.6007
C 1.2591 2.8504 1.4415
H -0.4657 -1.7023 1.1229
C -0.9175 -3.3245 -0.1956
H 3.5014 -0.9919 1.3818
O -2.1554 -2.8121 -0.6615
C 0.0208 -2.2390 0.3061
C -3.6490 -0.1897 -1.2603
C 2.2197 0.0681 0.2310
H -1.1542 -4.0188 0.6090

Rotational constants (GHz): 0.623, 0.253, 0.201

CCO[C@H]1[C@H](COCO)[C@@H](CCO)C[C@@]1(N)Cl, C11H22ClNO4:

39
C11H22ClNO4
C 0.6790 2.3361 0.9675
C -2.4269 1.3274 -2.9008
C -0.5691 0.3434 0.8005
H -0.4327 -2.3883 -0.7122
C 2.8721 -1.5536 0.0079
H -0.8393 -0.7320 -2.5171
C 1.9462 2.8928 1.5669
C 0.1322 -1.8884 1.2908
H -0.1407 -2.8995 1.5929
H 0.7175 0.3046 -0.9065
C 0.2930 -1.7287 -0.2314
O -3.7141 1.0173 -2.4346
H -2.4604 -2.2162 1.6758
H -1.4080 1.0399 0.7090
H -3.9483 1.6681 -1.7694
C -0.1369 -0.2666 -0.5448
H 2.9270 -2.0321 0.9905
N -2.2262 -1.3487 1.2119
Cl -0.9358 -0.5000 3.4240
H 2.1765 0.1310 0.7252
H 1.0380 -1.6116 1.8266
H -2.3563 2.3690 -3.2114
O -1.4367 1.1551 -1.9333
H -2.2593 0.6640 -3.7512
C 1.6789 -2.0932 -0.7726
H 3.7841 -1.8208 -0.5240
H -2.1177 -0.6951 -1.2842
O 2.8970 -0.1443 0.1422
H 1.7825 -3.1820 -0.7992
H 1.7460 -1.7463 -1.8069
O 0.5344 0.9883 1.4078
H 2.0619 3.9376 1.2829
H 1.9109 2.8283 2.6526
H -2.9504 -0.6759 1.4254
C -1.1988 -0.2138 -1.6194
H -0.1976 2.9042 1.2940
C -0.9489 -0.8803 1.6400
H 2.8140 2.3411 1.2103
H 0.7127 2.3693 -0.1257

Rotational constants (GHz): 0.431, 0.307, 0.282

N#C[C@](N)(S)C[N+](=O)[O-], C3H5N3O2S:

14
C3H5N3O2S
C -1.1463 -0.3195 -1.0531
S -1.7627 0.9241 1.2614
N -0.3520 -1.2575 1.0808
N -1.6103 -0.5096 -2.0958
O 2.6781 0.8326 -1.0305
H 0.3178 -1.8553 0.6131
H 1.1324 0.8813 1.1621
C -0.5725 -0.0713 0.2854
H -2.1886 1.6759 0.2386
H -1.2198 -1.7647 1.1955
H 0.5295 1.7142 -0.2904
N 1.7822 0.1007 -0.6573
C 0.7082 0.7485 0.1699
O 1.7040 -1.0992 -0.8796

Rotational constants (GHz): 2.110, 0.996, 0.878